Electron affinities of radicals (calculated, gas phase, 298.15 K, ±0.8 kcal/mol)

| radical | anion | electron affinity (kcal/mol) |
| --- | --- | --- |
| COC(=O)n1cnc(S(=O)(=O)[C]2CCCCCN(CN)C2)n1 | COC(=O)n1cnc(S(=O)(=O)[C-]2CCCCCN(CN)C2)n1 | 53.4 |
| COC(=O)n1cnc(S(=O)(=O)C2CCCCCN(C[NH])C2)n1 | COC(=O)n1cnc(S(=O)(=O)C2CCCCCN(C[NH-])C2)n1 | 43.6 |
| COC(=O)c1ccccc1C(=O)[C]1CCCSCC(C(=O)OC)C1 | COC(=O)c1ccccc1C(=O)[C-]1CCCSCC(C(=O)OC)C1 | 45.4 |
| COC(=O)[C]1CSCCCC(C(=O)c2ccccc2C(=O)OC)C1 | COC(=O)c1ccccc1C(=O)C1CCCSC[C-](C(=O)OC)C1 | 47.2 |